A molecule relaxed and distorted, calculated positions (Å). Atoms in the order of the SMILES, hydrogens last

N#C[C@@H](C=O)/C=C/CCO

1.500 eV higher:
19
positions
N -3.238 2.177 1.807
C -2.521 1.329 1.485
C -1.649 0.242 1.033
C -2.419 -0.631 0.027
O -1.888 -1.153 -0.915
C -0.353 0.713 0.445
C 0.801 0.091 0.674
C 2.042 0.349 -0.112
C 2.162 -0.699 -1.223
O 1.347 -0.570 -2.284
H -1.457 -0.406 1.894
H -3.491 -0.770 0.238
H -0.412 1.520 -0.275
H 0.824 -0.733 1.383
H 1.999 1.337 -0.571
H 2.927 0.299 0.523
H 2.232 -1.699 -0.781
H 3.071 -0.524 -1.794
H 0.272 -0.815 -1.691

Relaxed:
19
positions
N -3.238 2.177 1.807
C -2.521 1.329 1.485
C -1.649 0.242 1.033
C -2.419 -0.631 0.027
O -1.888 -1.153 -0.915
C -0.353 0.713 0.445
C 0.801 0.091 0.674
C 2.042 0.349 -0.112
C 2.162 -0.699 -1.223
O 1.099 -0.625 -2.147
H -1.457 -0.406 1.894
H -3.491 -0.770 0.238
H -0.412 1.520 -0.275
H 0.824 -0.733 1.383
H 1.999 1.337 -0.571
H 2.927 0.299 0.523
H 2.232 -1.699 -0.781
H 3.071 -0.524 -1.794
H 0.272 -0.815 -1.691